**Geometry (calculated, isolated molecules, Å, at the energy minimum)**

18
C6H9NOS
H 0.1390 2.2512 1.5393
H 1.5042 -1.7827 -0.2216
C -0.8078 1.7668 1.2947
C 0.0755 1.2033 -1.0213
H -1.4793 2.5401 0.9177
C -0.5911 0.7170 0.2476
C 1.5090 1.3810 -0.7815
H -1.2319 1.3489 2.2043
H 0.6648 -2.7798 1.0119
H 0.9750 -3.4476 -0.6156
N 2.6376 1.4938 -0.5550
O -0.5915 -1.4695 -2.0424
C -0.9321 -0.5560 0.4649
H -1.3902 -0.8405 1.4062
H -0.3439 2.1674 -1.3118
C 0.7503 -2.5480 -0.0481
H -0.0577 0.4914 -1.8340
S -0.8298 -1.9368 -0.6554

Structure: C/C(=C/[S@](C)=O)CC#N

18
C6H9NOS
H 0.6038 0.4173 -1.4152
N 2.5826 2.2531 -1.0295
C 0.1475 -0.1848 -0.6357
H -1.5674 0.6937 -2.6273
H 2.5968 0.1805 1.3398
C 0.1165 -0.9257 1.7919
H 0.9512 -1.4625 2.2467
H -2.4792 0.6764 -1.0794
O -1.8747 -1.9174 -0.2355
C -2.1364 0.0865 -1.9261
H 1.4656 1.4361 1.7909
H -0.6620 -1.6257 1.5152
C 1.7627 0.7806 0.9700
C 2.2371 1.6091 -0.1341
H -2.9756 -0.3843 -2.4315
C 0.6095 -0.1374 0.6164
H -0.2756 -0.2455 2.5504
S -1.1025 -1.2500 -1.3070

Structure: C/C(=C\[S@](C)=O)CC#N

28
C10H14N2OS
C -0.6041 0.0276 1.1025
C 1.5767 1.0358 1.2951
H -0.3358 -3.4850 -3.3152
H 1.6387 3.4525 3.6419
C 1.0759 2.0314 2.1323
H -2.0863 -1.4399 1.2730
C -1.6680 -1.3732 -0.6672
C -0.2806 1.9962 2.4544
C -1.1178 1.0162 1.9386
C -0.9604 -0.9641 -3.0080
C 0.7557 0.0324 0.7948
H 2.9967 2.7793 2.7381
C 1.9663 3.1203 2.6587
H -2.1717 1.0112 2.1810
S -2.7135 -2.6306 -0.9955
O 0.2715 -1.5028 -3.4017
H 1.9534 3.9857 1.9954
H 0.4580 -2.8818 -1.8526
N -1.4596 -0.9935 0.6252
H -1.7863 -1.6441 -3.2149
N -1.0037 -0.6570 -1.5998
C 0.4560 -2.8323 -2.9434
H -0.4153 0.0961 -1.2827
H -1.0718 -0.0402 -3.5692
H 2.6302 1.0279 1.0480
H 1.4178 -3.1629 -3.3229
H -0.6917 2.7520 3.1108
H 1.1701 -0.7575 0.1831

Structure: COCNC(=S)Nc1ccc(C)cc1

24
C7H12N2O3
H 1.8559 1.7741 1.6721
C -1.4155 -0.9184 -0.3687
H -1.6046 0.3832 1.3295
H 1.0935 -2.0934 -0.4411
C 1.3582 0.0164 -0.4013
H 0.6836 -0.3323 1.5489
C 0.4755 0.4080 0.7695
H 1.3876 2.7883 -0.3793
H -0.6378 -0.3362 -2.2512
H 1.6232 -1.3904 -1.9737
O -1.7860 -3.1970 -0.0562
N -1.4183 -2.1690 0.4902
H -1.2656 1.1773 -0.2025
C -0.5034 -1.1702 -1.5605
O 2.3232 0.6699 -0.7379
O -1.0604 -2.0876 1.6551
H -0.8058 -2.0800 -2.0734
C -1.0157 0.3135 0.4160
C 0.8293 1.7924 1.2976
C 0.9600 -1.2486 -1.1241
H -2.4500 -0.8469 -0.7003
H 0.5882 3.7275 0.6821
H 0.1744 2.0128 2.1414
N 0.6104 2.8068 0.2677

Structure: NC[C@H]1C[C@H]([N+](=O)[O-])CCC1=O

24
C7H7BrN5O2PS
H 3.5739 -0.4853 -0.0458
C 1.3269 0.9185 -1.2454
N -1.6807 -0.7901 0.6834
S 0.9759 2.5916 -1.0034
H -3.1981 1.2156 1.3422
H 2.5503 -1.7071 -0.8281
C 3.9017 1.6243 -2.0083
P 2.7064 0.2481 -2.2249
O -4.7489 -1.1985 2.3939
H 4.8494 1.3256 -2.4543
C -2.8067 -1.2043 1.3398
H 4.0629 1.8767 -0.9605
O -4.0048 0.8756 1.8042
N -1.6528 0.4754 0.5613
N -0.4059 2.2751 -0.1778
H 3.5524 2.5065 -2.5450
Br -5.2527 -3.8419 2.9067
H 4.2060 -1.4534 -1.3998
C -4.2307 -2.4677 2.2264
C -3.8218 -0.4149 1.8205
N 0.4072 0.1611 -0.6990
C -0.5263 0.9650 -0.1156
C 3.3240 -0.9603 -0.9934
N -3.1075 -2.5355 1.6227

Structure: CP(C)c1nc(/N=N/c2nc(Br)oc2O)ns1

32
C12H20
C -0.7996 2.1137 -2.2730
C 0.1782 1.5709 -1.2040
H -0.9935 1.5577 0.7133
C 1.6394 -1.4378 1.7358
H -2.3756 -0.4345 0.1037
C -0.8096 -1.4866 1.8724
H 0.7486 2.3800 -0.7414
H -2.1690 3.0329 -0.8112
C 1.0080 -0.4899 0.7150
C 0.4667 -1.9378 2.6091
H -0.1816 -2.0744 -0.0926
H -1.5991 -2.2377 1.8869
H 0.4972 -3.0216 2.7124
H 1.8109 0.8505 -2.3871
C -1.9464 2.0571 -1.2387
H 2.4258 -0.9578 2.3178
H 0.8138 0.4623 1.2206
H 2.7179 0.4136 -0.2024
C -1.3798 -0.2854 -0.3241
C 1.1093 0.4568 -1.6471
H -1.2153 -0.5831 2.3359
H -1.4485 -0.6231 -1.3608
H -0.9376 1.3961 -3.0823
C -0.3590 -1.1386 0.4513
H 2.0985 -2.2746 1.2043
C -1.0523 1.1973 -0.3146
H -0.5725 3.0852 -2.7070
H -2.8789 1.5980 -1.5660
H 0.5088 -1.5233 3.6151
C 1.8749 -0.2132 -0.5059
H 2.3027 -1.1538 -0.8656
H 0.5177 -0.2992 -2.1695

Structure: C1C[C@H]2CC[C@H]3CC[C@H]3C[C@@H]2C1